## Bonds broken and formed (calculated, gas phase, 298.15 K, bond dissociation enthalpies in kJ/mol, from a machine-learned potential, ±2 kJ/mol)

C[Si](C)(C)CC(=O)CCO + methane, C → ethanol, CCO + CC(=O)C[Si](C)(C)C; broken C-C in C[Si](C)(C)CC(=O)CCO 351.7, C-H in methane, C 438.0; formed C-C in ethanol, CCO 363.9, C-H in CC(=O)C[Si](C)(C)C 403.7; ΔH 789.7 - 767.6 = 22.1 kJ/mol